Dissociation curves of C=CCC#CC and CNC(C)=O (N-methylacetamide), C···C (calculated, gas phase, molecules kept rigid in the shapes that they have in contact, zero with the same shapes far apart, machine-learned potential, ±0.4 kJ/mol)

| distance (Å) | interaction energy (kJ/mol) |
| --- | --- |
| 2.94 | -17.3 |
| 3.14 | -27.8 |
| 3.34 | -30.3 |
| 3.54 | -29.0 |
| 3.74 | -26.0 |
| 4.04 | -20.8 |
| 4.34 | -16.1 |
| 4.84 | -10.2 |
| 5.34 | -6.5 |
| 6.34 | -2.7 |
| 7.34 | -1.3 |
| 9.34 | -0.4 |